Relaxed molecules, calculated positions (bohr). Atoms in the order of the SMILES, hydrogens last

C=CO[C@H](/C=C/c1ccc(Cl)cc1)C(N)=O

Positions:
C1 2.702 1.462 5.595
C2 0.217 1.769 5.838
O3 -1.655 0.323 4.820
C4 -0.933 -1.974 3.647
C5 -0.147 -1.677 0.939
C6 -0.073 0.533 -0.274
C7 0.632 0.892 -2.930
C8 0.807 -1.106 -4.652
C9 1.501 -0.687 -7.142
C10 2.023 1.761 -7.941
Cl11 2.886 2.288 -11.052
C12 1.847 3.783 -6.285
C13 1.147 3.332 -3.794
C14 -3.137 -3.843 3.759
N15 -5.294 -2.952 4.771
O16 -2.857 -5.975 2.949
H17 3.549 0.000 4.456
H18 3.931 2.768 6.563
H19 -0.591 3.292 6.928
H20 0.591 -2.849 4.736
H21 0.320 -3.441 0.016
H22 -0.527 2.238 0.763
H23 0.371 -3.012 -4.057
H24 1.626 -2.234 -8.468
H25 2.248 5.674 -6.938
H26 1.006 4.903 -2.493
H27 -6.800 -4.100 4.844
H28 -5.390 -1.170 5.403

FC(F)C=C=CC1CC1

Positions:
F1 -4.069 5.879 3.872
C2 -4.039 3.483 2.935
F3 -6.501 2.769 2.712
C4 -2.782 3.435 0.418
C5 -0.779 2.045 0.008
C6 1.203 0.618 -0.364
C7 1.096 -2.028 -1.247
C8 3.041 -3.870 -0.274
C9 3.163 -2.980 -2.959
H10 -3.131 2.257 4.314
H11 -3.611 4.612 -1.040
H12 3.061 1.416 -0.015
H13 -0.781 -2.758 -1.575
H14 4.433 -3.150 1.031
H15 2.427 -5.779 0.085
H16 2.632 -4.282 -4.436
H17 4.639 -1.666 -3.461

CC(=O)O/C=C\[C@H]1C[C@@H]1OC(C)=O

Positions:
C1 -3.099 -5.689 4.485
C2 -1.019 -6.141 2.624
O3 -0.281 -8.162 1.910
O4 -0.040 -3.899 1.830
C5 1.910 -4.003 0.095
C6 2.944 -1.870 -0.741
C7 2.179 0.685 0.034
C8 4.148 2.771 0.236
C9 2.283 2.797 -1.852
O10 0.425 4.700 -1.678
C11 -1.670 4.271 -3.083
C12 -3.535 6.378 -2.766
O13 -1.935 2.444 -4.406
H14 -4.540 -4.492 3.640
H15 -2.347 -4.700 6.125
H16 -3.905 -7.484 5.053
H17 2.469 -5.874 -0.477
H18 4.462 -2.054 -2.098
H19 0.641 0.801 1.373
H20 6.082 2.304 -0.216
H21 3.887 4.138 1.725
H22 2.859 2.367 -3.761
H23 -2.729 8.119 -3.506
H24 -3.931 6.672 -0.770
H25 -5.257 5.919 -3.779

O=C/N=C\C=C\OC(F)(F)F

Positions:
O1 3.822 5.503 -1.206
C2 5.110 3.786 -0.438
N3 5.072 1.329 -1.398
C4 3.090 -0.041 -1.250
C5 0.732 0.606 0.001
C6 -1.123 -1.096 0.047
O7 -3.362 -0.544 1.226
C8 -5.180 -2.344 1.059
F9 -7.174 -1.520 2.283
F10 -5.811 -2.809 -1.330
F11 -4.432 -4.522 2.071
H12 6.573 4.052 1.010
H13 3.181 -1.898 -2.124
H14 0.482 2.445 0.851
H15 -0.980 -2.949 -0.804

O=[N+]([O-])c1ccc(-c2ccc(F)cc2)s1

Positions:
O1 8.307 4.682 -2.898
N2 6.012 4.822 -3.105
O3 4.863 6.453 -4.285
C4 4.521 2.923 -1.872
C5 5.419 0.960 -0.461
C6 3.412 -0.528 0.481
C7 1.067 0.351 -0.232
C8 -1.408 -0.708 0.414
C9 -1.670 -3.306 0.810
C10 -3.990 -4.341 1.465
C11 -6.049 -2.746 1.695
F12 -8.295 -3.733 2.322
C13 -5.869 -0.170 1.298
C14 -3.532 0.841 0.662
S15 1.298 3.009 -2.099
H16 7.404 0.648 -0.127
H17 3.667 -2.150 1.690
H18 -0.055 -4.535 0.574
H19 -4.222 -6.344 1.772
H20 -7.524 1.006 1.507
H21 -3.358 2.860 0.394

OB(O)/C=C\Cl

Positions:
O1 -2.548 -1.860 0.947
B2 -0.196 -0.960 1.460
O3 0.946 -1.663 3.652
C4 1.356 0.859 -0.283
C5 0.729 1.850 -2.509
Cl6 -2.120 1.302 -4.049
H7 -3.199 -1.265 -0.639
H8 -0.107 -2.775 4.625
H9 3.213 1.415 0.382
H10 1.924 3.099 -3.589